Bond dissociation enthalpies of CC(C)CCO, computed (isolated molecules, 298.15 K, from a machine-learned potential, ±1.8 kJ/mol):

{"bond": "C-C", "radicals_formed": "[CH2]C(C)C + [CH2]O", "bond_dissociation_enthalpy_kj_per_mol": 359.5}
{"bond": "C-C", "radicals_formed": "isopropyl radical, C[CH]C + [CH2]CO", "bond_dissociation_enthalpy_kj_per_mol": 365.3}
{"bond": "C-C", "radicals_formed": "methyl radical, [CH3] + C[CH]CCO", "bond_dissociation_enthalpy_kj_per_mol": 366.7}
{"bond": "C-O", "radicals_formed": "[CH2]CC(C)C + hydroxyl radical, [OH]", "bond_dissociation_enthalpy_kj_per_mol": 392.4}
{"bond": "C-H", "radicals_formed": "CC(C)C[CH]O + hydrogen atom, [H]", "bond_dissociation_enthalpy_kj_per_mol": 395.0}
{"bond": "C-H", "radicals_formed": "C[C](C)CCO + hydrogen atom, [H]", "bond_dissociation_enthalpy_kj_per_mol": 404.4}
{"bond": "C-H", "radicals_formed": "CC(C)[CH]CO + hydrogen atom, [H]", "bond_dissociation_enthalpy_kj_per_mol": 415.6}
{"bond": "C-H", "radicals_formed": "[CH2]C(C)CCO + hydrogen atom, [H]", "bond_dissociation_enthalpy_kj_per_mol": 423.7}
{"bond": "O-H", "radicals_formed": "CC(C)CC[O] + hydrogen atom, [H]", "bond_dissociation_enthalpy_kj_per_mol": 437.6}